# Calculated bond dissociation enthalpies (isolated molecules, 298.15 K, ±0.03 eV)

## C#Cc1c(C2CC2)cccc1C(C)(C)C

bond: radicals formed; bond dissociation enthalpy (eV)
- C-C: [C]#C + CC(C)(C)c1[c]c(C2CC2)ccc1; 5.852
- C-C: C#Cc1[c]cccc1C(C)(C)C + [CH]1CC1; 4.879
- C-C: C#Cc1[c]cccc1C1CC1 + tert-butyl radical, C[C](C)C; 4.201
- C-C: C#Cc1c([C](C)C)cccc1C1CC1 + methyl radical, [CH3]; 3.313
- C-H: [C]#Cc1c(C2CC2)cccc1C(C)(C)C + hydrogen atom, [H]; 5.527
- C-H: C#Cc1c([C]2CC2)cccc1C(C)(C)C + hydrogen atom, [H]; 4.195
- C-H: C#Cc1c(C2[CH]C2)cccc1C(C)(C)C + hydrogen atom, [H]; 4.684
- C-H: C#Cc1c(C2CC2)[c]ccc1C(C)(C)C + hydrogen atom, [H]; 4.864
- C-H: C#Cc1c(C2CC2)c[c]cc1C(C)(C)C + hydrogen atom, [H]; 4.871
- C-H: C#Cc1c(C(C)(C)C)[c]ccc1C1CC1 + hydrogen atom, [H]; 4.805
- C-H: C#Cc1c(C2CC2)cccc1C([CH2])(C)C + hydrogen atom, [H]; 4.387

## C#Cc1c(C2CC2)cccc1N(C)C

- C-C: [C]#C + CN(C)c1[c]c(C2CC2)ccc1; 5.912
- C-C: C#Cc1[c]cccc1N(C)C + [CH]1CC1; 4.892
- C-N: C#Cc1[c]cccc1C1CC1 + C[N]C; 4.090
- C-N: C#Cc1c([N]C)cccc1C1CC1 + methyl radical, [CH3]; 3.019
- C-H: [C]#Cc1c(C2CC2)cccc1N(C)C + hydrogen atom, [H]; 5.350
- C-H: C#Cc1c([C]2CC2)cccc1N(C)C + hydrogen atom, [H]; 4.190
- C-H: C#Cc1c(C2[CH]C2)cccc1N(C)C + hydrogen atom, [H]; 4.668
- C-H: C#Cc1c(C2CC2)[c]ccc1N(C)C + hydrogen atom, [H]; 4.868
- C-H: C#Cc1c(C2CC2)c[c]cc1N(C)C + hydrogen atom, [H]; 4.860
- C-H: C#Cc1c(N(C)C)[c]ccc1C1CC1 + hydrogen atom, [H]; 4.869
- C-H: C#Cc1c(C2CC2)cccc1N([CH2])C + hydrogen atom, [H]; 3.962

## C#Cc1c(CO)cccc1S(C)(=O)=O

- C-C: [C]#C + CS(=O)(=O)c1[c]c(CO)ccc1; 6.041
- C-C: C#Cc1[c]cccc1S(C)(=O)=O + [CH2]O; 4.392
- C-O: C#Cc1c([CH2])cccc1S(C)(=O)=O + hydroxyl radical, [OH]; 3.521
- C-S: C#Cc1[c]cccc1CO + C[S](=O)=O; 3.521
- C-S: C#Cc1c(CO)cccc1[S](=O)=O + methyl radical, [CH3]; 3.142
- C-H: [C]#Cc1c(CO)cccc1S(C)(=O)=O + hydrogen atom, [H]; 5.670
- C-H: C#Cc1c([CH]O)cccc1S(C)(=O)=O + hydrogen atom, [H]; 3.559
- O-H: C#Cc1c(C[O])cccc1S(C)(=O)=O + hydrogen atom, [H]; 4.547
- C-H: C#Cc1c(CO)[c]ccc1S(C)(=O)=O + hydrogen atom, [H]; 4.901
- C-H: C#Cc1c(CO)c[c]cc1S(C)(=O)=O + hydrogen atom, [H]; 4.906
- C-H: C#Cc1c(S(C)(=O)=O)[c]ccc1CO + hydrogen atom, [H]; 5.005
- C-H: C#Cc1c(CO)cccc1S([CH2])(=O)=O + hydrogen atom, [H]; 4.526

## C#Cc1cccc(C#C)c1C(=O)O

- C-C: [C]#C + C#Cc1ccc[c]c1C(=O)O; 5.947
- C-C: C#Cc1[c]c(C#C)ccc1 + O=[C]O; 4.425
- C-O: C#Cc1cccc(C#C)c1[C]=O + hydroxyl radical, [OH]; 4.612
- C-H: [C]#Cc1cccc(C#C)c1C(=O)O + hydrogen atom, [H]; 5.712
- C-H: C#Cc1[c]ccc(C#C)c1C(=O)O + hydrogen atom, [H]; 4.964
- C-H: C#Cc1c[c]cc(C#C)c1C(=O)O + hydrogen atom, [H]; 4.917
- O-H: C#Cc1cccc(C#C)c1C([O])=O + hydrogen atom, [H]; 4.663

## C#Cc1cccc(C(C)(C)C)c1C(C)=O

- C-C: [C]#C + CC(=O)c1[c]cccc1C(C)(C)C; 5.983
- C-C: C#Cc1ccc[c]c1C(C)=O + tert-butyl radical, C[C](C)C; 4.066
- C-C: C#Cc1cccc([C](C)C)c1C(C)=O + methyl radical, [CH3]; 3.277
- C-C: C#Cc1[c]c(C(C)(C)C)ccc1 + acetyl radical, C[C]=O; 3.888
- C-C: C#Cc1cccc(C(C)(C)C)c1[C]=O + methyl radical, [CH3]; 3.558
- C-H: [C]#Cc1cccc(C(C)(C)C)c1C(C)=O + hydrogen atom, [H]; 5.674
- C-H: C#Cc1[c]ccc(C(C)(C)C)c1C(C)=O + hydrogen atom, [H]; 4.950
- C-H: C#Cc1c[c]cc(C(C)(C)C)c1C(C)=O + hydrogen atom, [H]; 4.890
- C-H: C#Cc1cc[c]c(C(C)(C)C)c1C(C)=O + hydrogen atom, [H]; 4.777
- C-H: C#Cc1cccc(C([CH2])(C)C)c1C(C)=O + hydrogen atom, [H]; 4.330
- C-H: C#Cc1cccc(C(C)(C)C)c1C([CH2])=O + hydrogen atom, [H]; 4.152

## C#Cc1cccc(C(C)C)c1C#C

- C-C: [C]#C + C#Cc1[c]cccc1C(C)C; 6.069
- C-C: C#Cc1[c]cccc1C#C + isopropyl radical, C[CH]C; 4.436
- C-C: C#Cc1cccc([CH]C)c1C#C + methyl radical, [CH3]; 3.285
- C-C: C#Cc1[c]c(C(C)C)ccc1 + [C]#C; 6.050
- C-H: [C]#Cc1cccc(C(C)C)c1C#C + hydrogen atom, [H]; 5.667
- C-H: C#Cc1[c]ccc(C(C)C)c1C#C + hydrogen atom, [H]; 4.956
- C-H: C#Cc1c[c]cc(C(C)C)c1C#C + hydrogen atom, [H]; 4.893
- C-H: C#Cc1cc[c]c(C(C)C)c1C#C + hydrogen atom, [H]; 4.868
- C-H: C#Cc1cccc([C](C)C)c1C#C + hydrogen atom, [H]; 4.187
- C-H: C#Cc1cccc(C([CH2])C)c1C#C + hydrogen atom, [H]; 4.384
- C-H: [C]#Cc1c(C#C)cccc1C(C)C + hydrogen atom, [H]; 5.651